## Isomers of C13H16O, computed (isolated molecules, 298.15 K, ±0.2 kcal/mol)

{"isomer": "CC(C)/C=C/C=C/C=C/c1ccco1", "relative_enthalpy_kcal_per_mol": 0.0}
{"isomer": "CC(C)/C=C/C=C\\C=C/c1ccco1", "relative_enthalpy_kcal_per_mol": 3.5}
{"isomer": "CC(C)/C=C/C=C\\C=C\\c1ccco1", "relative_enthalpy_kcal_per_mol": 1.7}
{"isomer": "CC(C)/C=C/C=C/C=C\\c1ccco1", "relative_enthalpy_kcal_per_mol": 2.1}